# Reaction enthalpies from bond strengths, computed (isolated molecules, 298.15 K, bond dissociation enthalpies in kcal/mol, ±0.5 kcal/mol)

CN(C)CSCBr + hydrogen fluoride (F) -> FCBr + CN(C)CS
Broken: C-S in CN(C)CSCBr 72.8, F-H in hydrogen fluoride (F) 136.3
Formed: C-F in FCBr 109.5, S-H in CN(C)CS 87.1
ΔH = 209.1 - 196.6 = 12.5 kcal/mol

CN(C)CSCC(F)(F)F + hydrogen ([H][H]) -> CN(C)CSCC(F)F + hydrogen fluoride (F)
Broken: C-F in CN(C)CSCC(F)(F)F 126.1, H-H in hydrogen ([H][H]) 104.1
Formed: C-H in CN(C)CSCC(F)F 100.9, F-H in hydrogen fluoride (F) 136.3
ΔH = 230.2 - 237.2 = -7.0 kcal/mol

CN(C)CSCCF + water (O) -> CN(C)CSCO + fluoromethane (CF)
Broken: C-C in CN(C)CSCCF 83.9, O-H in water (O) 118.6
Formed: C-O in CN(C)CSCO 90.1, C-H in fluoromethane (CF) 101.0
ΔH = 202.5 - 191.1 = 11.4 kcal/mol

CN(C)CSCO + hydrogen fluoride (F) -> CN(C)CF + OCS
Broken: C-S in CN(C)CSCO 69.6, F-H in hydrogen fluoride (F) 136.3
Formed: C-F in CN(C)CF 111.1, S-H in OCS 87.3
ΔH = 205.9 - 198.4 = 7.5 kcal/mol